Calculated conformers (isolated molecules, atoms numbered as in the SMILES, hydrogens last, ±0.4 kJ/mol)

CC[C@@]1(S(C)(=O)=O)CCC[C@H]2CC[C@H]21

| conformer | shape | ΔE (kJ/mol) |
| --- | --- | --- |
| 1 | C1-C2-C3-S4 -62°; C2-C3-S4-C5 -42° | 0.00 |
| 2 | C1-C2-C3-S4 58°; C2-C3-S4-C5 49° | 3.58 |
| 3 | C1-C2-C3-S4 -63°; C2-C3-S4-C5 -153° | 4.53 |
| 4 | C1-C2-C3-S4 -168°; C2-C3-S4-C5 76°; C2 on C3 equatorial; S4 on C3 axial; C12 on C11 axial; C13 on C14 axial | 8.13 |
| 5 | C1-C2-C3-S4 61°; C2-C3-S4-C5 168° | 8.26 |

CC[C@@]1(S(N)(=O)=O)CC[C@@H](Cl)SC1

| conformer | shape | ΔE (kJ/mol) |
| --- | --- | --- |
| 1 | C1-C2-C3-S4 -77°; C2-C3-S4-N5 -59°; C3-S4-N5-H19 113°; C2 on C3 axial; S4 on C3 equatorial; Cl11 on C10 equatorial | 0.00 |
| 2 | C1-C2-C3-S4 75°; C2-C3-S4-N5 176°; C3-S4-N5-H19 -114°; C2 on C3 axial; S4 on C3 equatorial; Cl11 on C10 equatorial | 0.39 |
| 3 | C1-C2-C3-S4 59°; C2-C3-S4-N5 159°; C3-S4-N5-H19 92°; C2 on C3 equatorial; S4 on C3 axial; Cl11 on C10 axial | 1.05 |
| 4 | C1-C2-C3-S4 168°; C2-C3-S4-N5 165°; C3-S4-N5-H19 88°; C2 on C3 equatorial; S4 on C3 axial; Cl11 on C10 axial | 3.06 |
| 5 | C1-C2-C3-S4 -79°; C2-C3-S4-N5 170°; C3-S4-N5-H19 88°; C2 on C3 equatorial; S4 on C3 axial; Cl11 on C10 axial | 4.56 |